## Enthalpies of isomers of C5H6BrNO2, calculated (isolated molecules, 298.15 K, from a machine-learned potential, ±0.19 kcal/mol)

isomer: ΔH relative to the lowest isomer listed (kcal/mol)
C[C@H]1C(=O)NC(=O)[C@@H]1Br: 0.0
C[C@H]1C(=O)NC(=O)[C@H]1Br: 0.3